Proton affinities (calculated, gas phase, 298.15 K, from a machine-learned potential, ±0.5 kcal/mol)

O=NC(CF)OC(F)(F)F:

ion formed: atom | proton affinity (kcal/mol)
O=NC(CF)[OH+]C(F)(F)F: O | 161.2

c1c[nH]cn1:

c1c[nH+]c[nH]1: N | 225.6